Heats of reaction (calculated, gas phase, 298.15 K, ±5 kJ/mol):

reaction: type | ΔH (kJ/mol) | Gibbs energy of reaction (kJ/mol)
O=C(NC1CCC2OCCCCC2NO1)c1ncsn1 + chlorine, ClCl = O=C(NC1CC(Cl)C2OCCCCC2NO1)c1ncsn1 + hydrogen chloride, Cl: chlorination of a saturated carbon | -114.6 | -111.5
O=C(NC1CCC2OCCCCC2NO1)c1ncsn1 + chlorine, ClCl = O=C(NC1CCC2OCCCCC2(Cl)NO1)c1ncsn1 + hydrogen chloride, Cl: chlorination of a saturated carbon | -122.5 | -117.4